Conformers of O=[N+]([O-])[C@@H]1CCC[C@@H](S)N1, calculated (isolated molecules, atoms numbered as in the SMILES, hydrogens last, ±0.4 kJ/mol)

conformer  shape                                                                      relative energy (kJ/mol)
1          O1-N2-C4-C5 -48°; C7-C8-S9-H19 60°; N2 on C4 axial; S9 on C8 equatorial    0.0
2          O1-N2-C4-C5 139°; C7-C8-S9-H19 -155°; N2 on C4 axial; S9 on C8 equatorial  5.3
3          O1-N2-C4-C5 -20°; C7-C8-S9-H19 -172°; N2 on C4 equatorial; S9 on C8 axial  12.7
4          O1-N2-C4-C5 -21°; C7-C8-S9-H19 46°; N2 on C4 equatorial; S9 on C8 axial    16.2
5          O1-N2-C4-C5 -23°; C7-C8-S9-H19 -60°; N2 on C4 equatorial; S9 on C8 axial   18.3